**Electron affinities of radicals, calculated (isolated molecules, 298.15 K, ±0.5 kcal/mol)**

radical                anion                   electron affinity (kcal/mol)
CC(F)C[CH]S(C)(=O)=O   CC(F)C[CH-]S(C)(=O)=O   52.1
[CH2]S(=O)(=O)CCC(C)F  [CH2-]S(=O)(=O)CCC(C)F  54.7